**Electron affinities of radicals (computed, gas phase, 298.15 K, machine-learned potential, ±0.02 eV)**

radical: anion | electron affinity (eV)
[C]#Cc1ccc(Br)s1: [C-]#Cc1ccc(Br)s1 | 3.321